Computed positions (Å) and forces (eV/Å, ±0.009), distorted molecules. Atoms in the order of the SMILES, hydrogens last

CC(C)(C)CN(C=O)Cc1cccs1

Energy above the relaxed shape: 2.816 eV

Positions:
C1 -1.317 -1.607 -1.134
C2 0.183 -1.389 -1.408
C3 0.302 -0.866 -2.884
C4 0.955 -2.624 -1.095
C5 0.618 -0.218 -0.467
N6 0.534 -0.507 1.032
C7 1.498 -0.834 1.792
O8 1.571 -0.861 2.942
C9 -0.681 0.161 1.574
C10 -0.524 1.639 1.674
C11 -1.357 2.579 0.974
C12 -0.950 3.905 1.270
C13 -0.029 3.934 2.247
S14 0.493 2.392 2.613
H15 -1.977 -0.759 -1.268
H16 -1.685 -2.441 -1.793
H17 -1.544 -2.056 -0.098
H18 0.111 -1.685 -3.500
H19 1.521 -0.812 -2.977
H20 -0.137 0.040 -3.051
H21 2.058 -2.511 -1.327
H22 0.603 -3.460 -1.697
H23 0.923 -3.005 -0.176
H24 1.747 -0.087 -0.711
H25 0.167 0.670 -0.721
H26 2.408 -1.134 1.128
H27 -0.733 -0.273 2.534
H28 -1.599 -0.134 0.944
H29 -2.079 2.265 0.236
H30 -1.431 4.821 0.732
H31 0.399 4.931 2.659

Forces:
C1 -0.767 -2.792 0.800
C2 -2.140 2.320 1.052
C3 5.963 -2.613 3.010
C4 1.970 0.322 -4.461
C5 4.656 -3.389 0.708
N6 -5.654 2.900 -5.311
C7 5.209 -1.580 -4.678
O8 -0.204 -0.006 6.214
C9 -0.072 -0.963 -0.912
C10 -4.757 -0.385 -3.921
C11 1.677 -1.177 0.397
C12 -2.894 1.150 -2.101
C13 1.565 3.435 0.782
S14 3.575 1.175 3.756
H15 0.187 0.327 -0.173
H16 0.211 0.841 0.237
H17 0.621 0.874 -1.232
H18 -1.034 -0.870 -1.396
H19 -2.740 0.536 -0.194
H20 -1.270 2.093 -0.641
H21 -1.109 0.050 0.064
H22 -0.021 0.006 -0.468
H23 -0.519 -0.770 4.117
H24 -1.616 0.019 0.523
H25 -1.326 2.006 -0.102
H26 -0.839 0.210 0.706
H27 -0.698 -0.370 1.289
H28 1.564 0.615 1.084
H29 -0.090 0.094 0.068
H30 1.041 -1.737 1.345
H31 -0.487 -2.322 -0.562

FC/N=C\C=C/c1cccs1

Energy above the relaxed shape: 0.992 eV

Positions:
F1 1.500 -0.837 3.405
C2 2.089 0.384 3.030
N3 1.497 1.066 1.949
C4 0.527 0.577 1.160
C5 -0.326 -0.579 1.293
C6 -1.060 -1.011 0.312
C7 -1.113 -0.467 -1.124
C8 -0.060 0.049 -1.872
C9 -0.538 0.307 -3.199
C10 -1.824 0.161 -3.343
S11 -2.586 -0.549 -1.924
H12 1.912 1.028 4.056
H13 3.124 0.151 2.862
H14 0.321 1.289 0.348
H15 -0.342 -1.113 2.233
H16 -1.687 -1.816 0.507
H17 0.938 0.069 -1.518
H18 0.136 0.797 -3.898
H19 -2.507 0.396 -4.210

Forces:
F1 -0.001 -0.265 -0.309
C2 -1.847 1.148 3.167
N3 -1.594 -1.440 -1.850
C4 2.460 2.466 1.860
C5 1.700 0.497 1.907
C6 -0.762 0.877 -3.889
C7 1.759 -0.596 2.914
C8 -2.197 -1.240 -0.100
C9 3.901 1.718 0.664
C10 -4.896 -0.751 -1.392
S11 -0.002 0.675 -1.326
H12 0.830 -1.137 -2.691
H13 0.450 0.283 -0.194
H14 -0.161 -0.544 0.265
H15 0.020 0.159 -0.065
H16 -1.127 -1.345 0.129
H17 0.661 0.153 0.060
H18 -0.371 -0.303 -0.226
H19 1.175 -0.353 1.075

C[Si](C)(C)[C@H]1C=CC1

Energy above the relaxed shape: 0.224 eV

Positions:
C1 -1.040 0.513 1.541
Si2 0.461 -0.113 0.621
C3 0.950 -1.791 1.287
C4 1.878 1.089 0.828
C5 0.128 -0.298 -1.249
C6 -1.241 -0.968 -1.563
C7 -1.814 0.124 -2.088
C8 -0.600 0.998 -1.871
H9 -1.358 1.490 1.176
H10 -1.883 -0.171 1.434
H11 -0.822 0.611 2.606
H12 1.821 -2.185 0.763
H13 1.197 -1.734 2.349
H14 0.138 -2.512 1.174
H15 2.763 0.753 0.287
H16 1.613 2.078 0.452
H17 2.151 1.196 1.879
H18 0.932 -0.635 -1.752
H19 -1.578 -1.984 -1.415
H20 -2.788 0.326 -2.507
H21 -0.739 1.859 -1.214
H22 -0.095 1.326 -2.779

Forces:
C1 -0.072 -0.002 -0.157
Si2 0.191 -0.154 -0.545
C3 -0.014 -0.005 0.058
C4 -0.001 0.004 0.077
C5 -4.481 1.741 2.492
C6 0.777 -0.009 -0.131
C7 0.385 -0.056 0.257
C8 0.543 -0.391 -0.283
H9 -0.001 -0.017 0.015
H10 0.005 0.009 0.004
H11 0.044 -0.007 -0.005
H12 -0.007 0.014 0.005
H13 0.006 -0.025 0.014
H14 0.012 0.016 0.001
H15 -0.003 -0.011 -0.003
H16 -0.004 0.011 -0.010
H17 0.016 0.018 0.009
H18 2.694 -1.147 -1.870
H19 -0.047 -0.043 -0.016
H20 -0.030 0.017 0.082
H21 0.076 -0.080 0.070
H22 -0.091 0.119 -0.062

C=CO[C@H](C=C)/C=C/N

Energy above the relaxed shape: 0.694 eV

Positions:
C1 0.663 -2.651 -1.402
C2 -0.625 -2.317 -0.948
O3 -0.857 -1.032 -0.430
C4 0.123 0.013 -0.503
C5 1.156 -0.095 0.581
C6 1.076 -0.910 1.629
C7 -0.626 1.309 -0.486
C8 -0.619 2.158 0.545
N9 -1.252 3.395 0.574
H10 0.734 -3.650 -1.802
H11 1.558 -2.049 -1.374
H12 -1.385 -2.889 -0.957
H13 0.629 -0.086 -1.471
H14 2.010 0.564 0.466
H15 0.234 -1.576 1.753
H16 1.857 -0.934 2.374
H17 -1.218 1.527 -1.367
H18 -0.038 1.935 1.430
H19 -1.989 3.511 -0.103
H20 -1.535 3.699 1.489

Forces:
C1 -3.371 -0.450 0.707
C2 9.821 6.008 -0.452
O3 -1.139 -1.293 -0.084
C4 0.062 -0.513 -0.216
C5 0.022 -0.007 0.007
C6 0.010 -0.006 -0.002
C7 -0.036 -0.041 -0.013
C8 0.013 -0.011 0.015
N9 0.003 0.019 0.041
H10 0.238 -0.089 -0.099
H11 -0.299 0.157 0.146
H12 -5.322 -3.780 0.014
H13 0.023 0.014 -0.007
H14 -0.009 0.001 0.005
H15 -0.005 0.004 -0.013
H16 -0.001 0.001 -0.003
H17 0.001 -0.003 0.002
H18 -0.011 0.000 -0.006
H19 -0.009 -0.007 -0.014
H20 0.008 -0.005 -0.027